## Geometry of O=[N+]([O-])CNCBr, C2H5BrN2O2, calculated (isolated molecules, Å, at the energy minimum)

Rotational constants (GHz): 4.962, 0.673, 0.651

12
O=[N+]([O-])CNCBr
N 0.2414 1.7185 -0.5417
H 0.3672 1.2086 1.4732
N -0.6650 -0.2960 0.4756
H 1.3721 0.2400 0.3701
H -1.3679 -2.0465 -0.3534
C 0.3779 0.6596 0.5394
C -0.4880 -1.4179 -0.3511
Br 0.9874 -2.6401 0.2418
O -0.3937 1.4455 -1.5419
H -0.2032 -1.1288 -1.3539
O 0.8404 2.7595 -0.3313
H -1.0685 -0.5025 1.3732